Computed conformers of O=C(O)c1nc2ccccc2[nH]1 (gas phase, atoms numbered as in the SMILES, hydrogens last, machine-learned potential, ±0.4 kJ/mol)

conformer: shape | energy above the lowest (kJ/mol)
1: O1-C2-O3-H13 180°; O1-C2-C4-N5 -180°; hydrogen bond O3-H···N5 2.15 Å | 0.00
2: O1-C2-O3-H13 0°; O1-C2-C4-N5 180° | 11.26
3: O1-C2-O3-H13 0°; O1-C2-C4-N5 1° | 19.88